Conformers of COC[C@@H](C)[C@@H]1C[C@@H](SC#N)[C@H]1Cl (computed, gas phase, atoms numbered as in the SMILES, hydrogens last, ±0.004 eV)

conformer,shape,energy above the lowest (eV)
1,C1-O2-C3-C4 170°; O2-C3-C4-C5 166°; C3-C4-C6-C7 166°; C7-C8-S9-C10 40°,0.000
2,C1-O2-C3-C4 -178°; O2-C3-C4-C5 -179°; C3-C4-C6-C7 76°; C7-C8-S9-C10 -65°,0.018
3,C1-O2-C3-C4 179°; O2-C3-C4-C5 -62°; C3-C4-C6-C7 -74°; C7-C8-S9-C10 -64°,0.026
4,C1-O2-C3-C4 -173°; O2-C3-C4-C5 -62°; C3-C4-C6-C7 169°; C7-C8-S9-C10 39°,0.033